# Tautomeric equilibria (calculated, gas phase, 298.15 K, machine-learned potential, ±0.5 kcal/mol)

tautomer A        tautomer B        ΔH (A to B) (kcal/mol)  ΔG (A to B) (kcal/mol)  B at equilibrium (%)
CCN1CCC(OC)CC1=O  CCN1CCC(OC)C=C1O  23.4                    23.2                    <1